## Electron affinities of radicals, calculated (isolated molecules, 298.15 K, from a machine-learned potential, ±0.5 kcal/mol)

| radical | anion | electron affinity (kcal/mol) |
| --- | --- | --- |
| [O]B(O)CO[N+](=O)[O-] | O=[N+]([O-])OCB([O-])O | 85.4 |